**Dissociation curves (calculated, isolated molecules, molecules kept rigid in the shapes that they have in contact, zero with the same shapes far apart, ±0.4 kJ/mol)**

**CS(=O)(=O)C=S and Clc1ccccc1, S···C**

| distance (Å) | energy (kJ/mol) |
| --- | --- |
| 2.98 | -14.0 |
| 3.18 | -24.6 |
| 3.38 | -27.2 |
| 3.58 | -25.8 |
| 3.78 | -22.8 |
| 4.08 | -17.8 |
| 4.38 | -13.4 |
| 4.88 | -8.2 |
| 5.38 | -5.2 |
| 6.38 | -2.4 |
| 7.38 | -1.2 |
| 9.38 | -0.4 |

**O=C(S)CCF and O=c1cc[nH]c(=O)[nH]1, O···H**

| distance (Å) | energy (kJ/mol) |
| --- | --- |
| 1.46 | -18.7 |
| 1.66 | -43.5 |
| 1.86 | -48.9 |
| 2.06 | -46.1 |
| 2.26 | -40.4 |
| 2.56 | -31.3 |
| 2.86 | -23.7 |
| 3.36 | -15.0 |
| 3.86 | -9.9 |
| 4.86 | -4.7 |
| 5.86 | -2.6 |
| 7.86 | -1.1 |